Geometry, computed (gas phase, Å, at the energy minimum)

22
C5H12N2O2S
C -0.829 0.620 -0.845
O -1.453 1.666 -0.814
N -1.446 -0.601 -0.661
H -2.444 -0.532 -0.575
H -0.910 -3.320 1.175
H 0.974 -0.315 -0.749
H 0.655 2.565 -1.294
H -0.657 -1.608 1.592
O 0.208 -2.234 -0.189
C -0.199 -2.490 1.143
N 0.522 0.533 -1.060
H 1.157 2.524 2.565
H 2.098 1.670 -1.815
H -1.653 -2.609 -1.000
H 0.694 -2.758 1.698
C 0.763 2.290 1.579
C -0.860 -1.859 -1.028
S 2.182 2.053 0.496
H 0.166 1.383 1.641
C 1.316 1.735 -1.061
H -0.425 -1.821 -2.026
H 0.141 3.109 1.227
SMILES: COCNC(=O)NCSC

14
C5H6N2O
C -0.725 0.967 -1.158
C 0.328 -0.682 0.743
H 1.677 0.934 1.203
H -1.960 1.279 -2.520
H 0.721 2.436 -0.545
H -1.180 -2.022 0.005
O -1.250 1.780 -2.105
C 0.336 1.441 -0.385
H 0.604 -2.510 1.569
C -0.726 -1.042 -0.084
H 1.769 -1.410 1.966
N 0.793 -1.537 1.754
C 0.860 0.601 0.576
N -1.247 -0.235 -1.019
SMILES: Nc1ccc(O)nc1

15
C4H4N2O4S
N 1.493 0.337 -1.338
H -1.363 1.756 2.223
O 0.681 0.456 -2.244
C -0.240 0.869 0.370
C -1.475 -0.006 0.213
O 0.929 -2.456 -0.338
H -1.676 -2.074 -0.128
H 1.763 -0.040 0.697
H -0.316 1.735 -0.282
C 0.931 -0.037 0.001
C 0.323 -1.441 -0.147
N -1.041 -1.297 -0.033
O -2.618 0.342 0.322
O 2.695 0.484 -1.423
S -0.085 1.372 2.108
SMILES: O=C1NC(=O)[C@@H]([N+](=O)[O-])[C@@H]1S

20
C10H9N
C -1.204 2.960 1.437
H -0.083 0.757 1.932
N -2.085 2.944 2.190
H -2.384 -1.847 -1.336
C -1.354 -1.708 -1.038
C 1.285 -1.345 -0.257
H -1.788 -0.002 0.191
C 0.656 0.671 1.135
C -1.019 -0.670 -0.178
H -0.629 -3.375 -2.182
C 0.952 -2.384 -1.122
H 1.496 2.029 -0.390
C 0.304 -0.482 0.223
H 1.723 -3.050 -1.484
C -0.368 -2.567 -1.514
C 0.720 1.950 0.361
H 2.314 -1.210 0.052
H 1.626 0.484 1.597
H -0.036 3.865 -0.114
C -0.126 2.979 0.496
SMILES: N#C/C=C\Cc1ccccc1

20
C8H10N2
C -0.563 0.535 -0.332
C -0.783 1.904 -0.218
H -1.506 2.378 -0.873
H -2.153 0.361 -1.721
H 1.123 -1.788 2.523
C 0.368 -0.058 0.534
H 1.768 0.382 2.110
H 1.220 2.790 2.164
H -0.940 -1.163 -3.161
C -1.319 -0.253 -1.365
N -0.417 -0.690 -2.435
N -0.170 2.709 0.652
C 1.017 0.779 1.441
H 0.512 -1.975 -0.483
H 1.207 -3.286 1.447
H -1.750 -1.145 -0.908
C 0.639 -1.503 0.483
C 0.718 2.133 1.465
H 0.018 0.117 -2.864
C 1.014 -2.228 1.541
SMILES: C=Cc1ccncc1CN

9
CH4BNO2
H -0.217 0.962 1.607
O -0.371 -1.755 0.785
H 0.369 -0.036 -1.748
H 0.262 2.600 0.155
B -0.074 -0.716 -0.033
N 0.247 1.682 -0.286
O 0.185 -0.895 -1.349
C -0.027 0.751 0.552
H -0.373 -2.594 0.317
SMILES: N=CB(O)O